Computed deprotonation enthalpies (gas phase, 298.15 K, machine-learned potential, ±1.9 kJ/mol)

O=C(Cc1ccncc1)OP(=O)(O)O:

ion formed	atom	deprotonation enthalpy (kJ/mol)
O=C(Cc1ccncc1)OP(=O)([O-])O	O	1319
O=C([CH-]c1ccncc1)OP(=O)(O)O	C	1342

O=CCC(=O)OP(=O)(O)O:

ion formed	atom	deprotonation enthalpy (kJ/mol)
O=CCC(=O)OP(=O)([O-])O	O	1316
O=C[CH-]C(=O)OP(=O)(O)O	C	1323

C=C(C)CC(=O)S:

ion formed	atom	deprotonation enthalpy (kJ/mol)
C=C(C)CC(=O)[S-]	S	1398
C=C(C)[CH-]C(=O)S	C	1452

CC#CCC(=O)S:

ion formed	atom	deprotonation enthalpy (kJ/mol)
CC#CCC(=O)[S-]	S	1398
CC#C[CH-]C(=O)S	C	1449

CC(=O)CCC(=O)S:

ion formed	atom	deprotonation enthalpy (kJ/mol)
CC(=O)CCC(=O)[S-]	S	1388
CC(=O)C[CH-]C(=O)S	C	1465
CC(=O)[CH-]CC(=O)S	C	1484

CC(C)(C)CC(=O)S:

ion formed	atom	deprotonation enthalpy (kJ/mol)
CC(C)(C)CC(=O)[S-]	S	1404
CC(C)(C)[CH-]C(=O)S	C	1493

CC(C)CC(=O)S:

ion formed	atom	deprotonation enthalpy (kJ/mol)
CC(C)CC(=O)[S-]	S	1404
CC(C)[CH-]C(=O)S	C	1500

CN(C)CC(=O)S:

ion formed	atom	deprotonation enthalpy (kJ/mol)
CN(C)CC(=O)[S-]	S	1403
CN(C)[CH-]C(=O)S	C	1501

COCC(=O)S:

ion formed	atom	deprotonation enthalpy (kJ/mol)
COCC(=O)[S-]	S	1391
CO[CH-]C(=O)S	C	1499

COc1ccc(CC(=O)S)cc1:

ion formed	atom	deprotonation enthalpy (kJ/mol)
COc1ccc(CC(=O)[S-])cc1	S	1397
COc1ccc([CH-]C(=O)S)cc1	C	1444

CS(=O)(=O)CC(=O)S:

ion formed	atom	deprotonation enthalpy (kJ/mol)
CS(=O)(=O)CC(=O)[S-]	S	1345
CS(=O)(=O)[CH-]C(=O)S	C	1389
[CH2-]S(=O)(=O)CC(=O)S	C	1476

CSCC(=O)S:

ion formed	atom	deprotonation enthalpy (kJ/mol)
CSCC(=O)[S-]	S	1387
CS[CH-]C(=O)S	C	1458